Bond dissociation enthalpy by substituent (computed, isolated molecules, 298.15 K, machine-learned potential, ±2 kJ/mol)

| substituent | molecule | product | bond dissociation enthalpy (kJ/mol) |
| --- | --- | --- | --- |
| H | Oc1ccccc1 | Oc1[c]cccc1 + [H] | 474 |
| isopropyl | CC(C)c1cccc(O)c1 | CC(C)c1cc[c]c(O)c1 + [H] | 475 |
| ethyl | CCc1cccc(O)c1 | CCc1cc[c]c(O)c1 + [H] | 475 |
| tert-butyl | CC(C)(C)c1cccc(O)c1 | CC(C)(C)c1cc[c]c(O)c1 + [H] | 475 |
| methyl | Cc1cccc(O)c1 | Cc1cc[c]c(O)c1 + [H] | 475 |
| vinyl | C=Cc1cccc(O)c1 | C=Cc1cc[c]c(O)c1 + [H] | 475 |
| phenyl | Oc1cccc(-c2ccccc2)c1 | Oc1[c]ccc(-c2ccccc2)c1 + [H] | 475 |
| cyclopropyl | Oc1cccc(C2CC2)c1 | Oc1[c]ccc(C2CC2)c1 + [H] | 475 |
| ethynyl | C#Cc1cccc(O)c1 | C#Cc1cc[c]c(O)c1 + [H] | 476 |
| benzyl | Oc1cccc(Cc2ccccc2)c1 | Oc1[c]ccc(Cc2ccccc2)c1 + [H] | 476 |
| hydroxymethyl | OCc1cccc(O)c1 | OCc1cc[c]c(O)c1 + [H] | 476 |
| trifluoromethyl | Oc1cccc(C(F)(F)F)c1 | Oc1[c]ccc(C(F)(F)F)c1 + [H] | 476 |
| cyano | N#Cc1cccc(O)c1 | N#Cc1cc[c]c(O)c1 + [H] | 476 |
| methoxycarbonyl | COC(=O)c1cccc(O)c1 | COC(=O)c1cc[c]c(O)c1 + [H] | 477 |
| aminomethyl | NCc1cccc(O)c1 | NCc1cc[c]c(O)c1 + [H] | 477 |
| carboxy | O=C(O)c1cccc(O)c1 | O=C(O)c1cc[c]c(O)c1 + [H] | 477 |
| bromo | Oc1cccc(Br)c1 | Oc1[c]ccc(Br)c1 + [H] | 477 |
| chloro | Oc1cccc(Cl)c1 | Oc1[c]ccc(Cl)c1 + [H] | 477 |
| mercapto | Oc1cccc(S)c1 | Oc1[c]ccc(S)c1 + [H] | 477 |
| methylsulfonyl | CS(=O)(=O)c1cccc(O)c1 | CS(=O)(=O)c1cc[c]c(O)c1 + [H] | 477 |
| acetoxy | CC(=O)Oc1cccc(O)c1 | CC(=O)Oc1cc[c]c(O)c1 + [H] | 477 |
| methylthio | CSc1cccc(O)c1 | CSc1cc[c]c(O)c1 + [H] | 477 |
| acetyl | CC(=O)c1cccc(O)c1 | CC(=O)c1cc[c]c(O)c1 + [H] | 477 |
| fluoro | Oc1cccc(F)c1 | Oc1[c]ccc(F)c1 + [H] | 478 |
| formyl | O=Cc1cccc(O)c1 | O=Cc1cc[c]c(O)c1 + [H] | 478 |
| carbamoyl | NC(=O)c1cccc(O)c1 | NC(=O)c1cc[c]c(O)c1 + [H] | 478 |
| nitro | O=[N+]([O-])c1cccc(O)c1 | O=[N+]([O-])c1cc[c]c(O)c1 + [H] | 478 |
| amino | Nc1cccc(O)c1 | Nc1cc[c]c(O)c1 + [H] | 478 |
| methoxy | COc1cccc(O)c1 | COc1cc[c]c(O)c1 + [H] | 478 |
| hydroxy | Oc1cccc(O)c1 | Oc1[c]ccc(O)c1 + [H] | 479 |
| dimethylamino | CN(C)c1cccc(O)c1 | CN(C)c1cc[c]c(O)c1 + [H] | 479 |
| acetamido | CC(=O)Nc1cccc(O)c1 | CC(=O)Nc1cc[c]c(O)c1 + [H] | 480 |

| substituent | molecule | product | bond dissociation enthalpy (kJ/mol) |
| --- | --- | --- | --- |
| vinyl | C=CCCc1cccc(C(=O)OC)c1 | [CH2]C=C + [CH2]c1cccc(C(=O)OC)c1 | 264 |
| phenyl | COC(=O)c1cccc(CCc2ccccc2)c1 | [CH2]c1cccc(C(=O)OC)c1 + [CH2]c1ccccc1 | 280 |
| ethynyl | C#CCCc1cccc(C(=O)OC)c1 | C#C[CH2] + [CH2]c1cccc(C(=O)OC)c1 | 280 |
| dimethylamino | COC(=O)c1cccc(CCN(C)C)c1 | [CH2]c1cccc(C(=O)OC)c1 + [CH2]N(C)C | 290 |
| methylthio | COC(=O)c1cccc(CCSC)c1 | [CH2]c1cccc(C(=O)OC)c1 + [CH2]SC | 295 |
| amino | COC(=O)c1cccc(CCN)c1 | [CH2]c1cccc(C(=O)OC)c1 + [CH2]N | 299 |
| formyl | COC(=O)c1cccc(CCC=O)c1 | [CH2]c1cccc(C(=O)OC)c1 + [CH2]C=O | 299 |
| cyano | COC(=O)c1cccc(CCC#N)c1 | [CH2]c1cccc(C(=O)OC)c1 + [CH2]C#N | 299 |
| mercapto | COC(=O)c1cccc(CCS)c1 | [CH2]c1cccc(C(=O)OC)c1 + [CH2]S | 303 |
| acetyl | COC(=O)c1cccc(CCC(C)=O)c1 | [CH2]c1cccc(C(=O)OC)c1 + [CH2]C(C)=O | 306 |
| acetamido | COC(=O)c1cccc(CCNC(C)=O)c1 | [CH2]c1cccc(C(=O)OC)c1 + [CH2]NC(C)=O | 306 |
| carboxy | COC(=O)c1cccc(CCC(=O)O)c1 | [CH2]c1cccc(C(=O)OC)c1 + [CH2]C(=O)O | 313 |
| methoxycarbonyl | COC(=O)CCc1cccc(C(=O)OC)c1 | [CH2]C(=O)OC + [CH2]c1cccc(C(=O)OC)c1 | 314 |
| methoxy | COCCc1cccc(C(=O)OC)c1 | [CH2]OC + [CH2]c1cccc(C(=O)OC)c1 | 314 |
| cyclopropyl | COC(=O)c1cccc(CCC2CC2)c1 | [CH2]c1cccc(C(=O)OC)c1 + [CH2]C1CC1 | 315 |
| hydroxy | COC(=O)c1cccc(CCO)c1 | [CH2]c1cccc(C(=O)OC)c1 + [CH2]O | 317 |
| carbamoyl | COC(=O)c1cccc(CCC(N)=O)c1 | [CH2]c1cccc(C(=O)OC)c1 + [CH2]C(N)=O | 317 |
| chloro | COC(=O)c1cccc(CCCl)c1 | [CH2]c1cccc(C(=O)OC)c1 + [CH2]Cl | 322 |
| methyl | CCCc1cccc(C(=O)OC)c1 | [CH2]C + [CH2]c1cccc(C(=O)OC)c1 | 323 |
| tert-butyl | COC(=O)c1cccc(CCC(C)(C)C)c1 | [CH2]c1cccc(C(=O)OC)c1 + [CH2]C(C)(C)C | 325 |
| ethyl | CCCCc1cccc(C(=O)OC)c1 | [CH2]CC + [CH2]c1cccc(C(=O)OC)c1 | 325 |
| isopropyl | COC(=O)c1cccc(CCC(C)C)c1 | [CH2]c1cccc(C(=O)OC)c1 + [CH2]C(C)C | 325 |
| H | CCc1cccc(C(=O)OC)c1 | [CH3] + [CH2]c1cccc(C(=O)OC)c1 | 326 |
| bromo | COC(=O)c1cccc(CCBr)c1 | [CH2]c1cccc(C(=O)OC)c1 + [CH2]Br | 327 |
| acetoxy | COC(=O)c1cccc(CCOC(C)=O)c1 | [CH2]c1cccc(C(=O)OC)c1 + [CH2]OC(C)=O | 327 |
| hydroxymethyl | COC(=O)c1cccc(CCCO)c1 | [CH2]c1cccc(C(=O)OC)c1 + [CH2]CO | 329 |
| aminomethyl | COC(=O)c1cccc(CCCN)c1 | [CH2]c1cccc(C(=O)OC)c1 + [CH2]CN | 329 |
| nitro | COC(=O)c1cccc(CC[N+](=O)[O-])c1 | [CH2]c1cccc(C(=O)OC)c1 + [CH2][N+](=O)[O-] | 331 |
| fluoro | COC(=O)c1cccc(CCF)c1 | [CH2]c1cccc(C(=O)OC)c1 + [CH2]F | 335 |
| trifluoromethyl | COC(=O)c1cccc(CCC(F)(F)F)c1 | [CH2]c1cccc(C(=O)OC)c1 + [CH2]C(F)(F)F | 339 |
| methylsulfonyl | COC(=O)c1cccc(CCS(C)(=O)=O)c1 | [CH2]c1cccc(C(=O)OC)c1 + [CH2]S(C)(=O)=O | 341 |

| substituent | molecule | product | bond dissociation enthalpy (kJ/mol) |
| --- | --- | --- | --- |
| H | CCCc1ccc(Cl)cc1 | [CH2]C + [CH2]c1ccc(Cl)cc1 | 321 |
| methylsulfinyl | CS(=O)CCCc1ccc(Cl)cc1 | [CH2]CS(C)=O + [CH2]c1ccc(Cl)cc1 | 322 |
| methyl | CCCCc1ccc(Cl)cc1 | [CH2]CC + [CH2]c1ccc(Cl)cc1 | 322 |
| cyclopropyl | Clc1ccc(CCCC2CC2)cc1 | [CH2]c1ccc(Cl)cc1 + [CH2]CC1CC1 | 324 |
| chloro | ClCCCc1ccc(Cl)cc1 | [CH2]CCl + [CH2]c1ccc(Cl)cc1 | 326 |
| hydroxy | OCCCc1ccc(Cl)cc1 | [CH2]CO + [CH2]c1ccc(Cl)cc1 | 327 |
| 4-chlorophenyl | Clc1ccc(CCCc2ccc(Cl)cc2)cc1 | [CH2]c1ccc(Cl)cc1 + [CH2]Cc1ccc(Cl)cc1 | 328 |
| trifluoromethoxy | FC(F)(F)OCCCc1ccc(Cl)cc1 | [CH2]COC(F)(F)F + [CH2]c1ccc(Cl)cc1 | 332 |